Calculated geometry (gas phase, Å, at the energy minimum):

45
C15H25NO3Si
H -0.17 4.79 -0.09
H -2.18 -4.52 -0.01
H -2.67 -0.13 -3.97
H -0.77 2.92 1.20
H -2.30 -2.78 -0.28
H 3.02 0.01 1.82
C 0.77 -0.62 1.21
C 1.94 2.82 0.83
C 0.85 -4.70 1.28
C 0.26 3.87 -0.50
O -1.34 2.08 -0.58
H 1.66 -3.44 -1.64
C 1.80 3.82 -0.31
H 0.54 -4.61 2.32
H 3.58 1.59 0.18
H -2.53 1.44 0.98
O -1.69 -0.89 -2.08
C 1.10 0.75 1.59
C 3.15 1.96 1.12
O -3.11 0.36 -3.27
Si 0.02 -3.41 0.22
C 0.58 -3.55 -1.55
H 2.22 4.80 -0.09
C -1.83 -3.54 0.34
H 0.50 1.02 2.46
H 0.11 -2.76 -2.15
C 0.50 -1.75 0.85
C -0.33 2.63 0.23
H 3.93 2.46 1.69
H 2.28 3.44 -1.21
C 0.90 1.77 0.48
H 1.93 -4.61 1.23
H 0.59 -5.71 0.93
C -2.55 -0.06 -2.11
H -2.17 -3.41 1.36
H -3.79 -0.12 -0.42
H 1.64 3.30 1.76
H 0.30 -4.52 -1.97
H -0.03 3.81 -1.54
C -3.15 0.61 -0.91
H -1.43 0.21 0.31
H -3.76 1.46 -1.22
H 1.18 1.31 -0.48
C -2.08 1.05 0.06
N 2.55 0.89 1.94
SMILES: C[Si](C)(C)C#C[C@H]1NC[C@H]2CC[C@@H](OCCC(=O)O)[C@@H]21